# Enthalpies of isomers of C12H22 (computed, isolated molecules, 298.15 K, ±0.9 kJ/mol)

{"isomer": "CC(C)(C)[C@@H]1CCC[C@@H]2CC[C@@H]21", "delta_h_relative_to_the_lowest_isomer_listed_kj_per_mol": 1}
{"isomer": "CC(C)(C)[C@@H]1CCC[C@@H]2CC[C@H]21", "delta_h_relative_to_the_lowest_isomer_listed_kj_per_mol": 14}
{"isomer": "CC(C)(C)[C@@H]1CCC[C@H]2CC[C@@H]21", "delta_h_relative_to_the_lowest_isomer_listed_kj_per_mol": 42}
{"isomer": "CC(C)(C)[C@@H]1CCC[C@H]2CC[C@H]21", "delta_h_relative_to_the_lowest_isomer_listed_kj_per_mol": 0}